**Tautomers (calculated, gas phase, 298.15 K, from a machine-learned potential, ±1.9 kJ/mol)**

tautomer A: tautomer B; ΔH (A to B) (kJ/mol); ΔG (A to B) (kJ/mol)
CSc1cccc(C(=O)OC=CO)c1: CSc1cccc(C(=O)OCC=O)c1; -27.1; -26.1
NC(O)=COC(=O)NCF: NC(=O)COC(=O)NCF; -106.7; -105.6
N=C(O)COC(O)=NCF: NC(=O)COC(=O)NCF; -127.9; -127.6
NC(O)=COC(O)=NCF: NC(=O)COC(=O)NCF; -187.0; -185.7
NC(=O)COC(O)=NCF: NC(=O)COC(=O)NCF; -76.5; -74.5
COCC=C(S)OCO: COCCC(=S)OCO; -60.6; -60.2
NC(C=O)C(O)OCCO: NC(CO)C(=O)OCCO; -65.6; -63.8
NC(CO)=C(O)OCCO: NC(CO)C(=O)OCCO; -102.1; -101.2
N=C(CO)C(O)OCCO: NC(CO)C(=O)OCCO; -81.4; -79.9
NC(=CO)C(O)OCCO: NC(CO)C(=O)OCCO; -87.7; -83.6
COC(O)=CCC(C)S(C)(=O)=O: COC(=O)CCC(C)S(C)(=O)=O; -106.6; -101.9
N=C(O)Oc1ncno1: NC(=O)Oc1ncno1; -75.3; -76.9
C=C(O)CCOC(=O)C=C=[N+]([O-])O: CC(=O)CCOC(=O)C=C[N+](=O)[O-]; -204.1; -205.2
CC(O)=CCOC(=O)C=C=[N+]([O-])O: CC(=O)CCOC(=O)C=C[N+](=O)[O-]; -179.7; -184.1
CC(O)=CCOC(=O)C=C[N+](=O)[O-]: CC(=O)CCOC(=O)C=C[N+](=O)[O-]; -24.7; -30.9
C=C(O)CCOC(=O)C=C[N+](=O)[O-]: CC(=O)CCOC(=O)C=C[N+](=O)[O-]; -45.8; -49.7
NCC(C=C(O)O)c1ccccc1: NCC(CC(=O)O)c1ccccc1; -79.5; -83.2
CN1CCC(=C(O)O)CC1: CN1CCC(C(=O)O)CC1; -108.1; -105.2
C1=CC(=C2C=CNC=C2)N=N1: c1cc(-c2ccn[nH]2)ccn1; -112.6; -113.2
c1cc(-c2cc[nH]n2)ccn1: c1cc(-c2ccn[nH]2)ccn1; 6.1; 5.6
[O-][N+](O)=C=C(O)NCCO: O=C(C[N+](=O)[O-])NCCO; -226.0; -226.7
O=[N+]([O-])C=C(O)NCCO: O=C(C[N+](=O)[O-])NCCO; -37.5; -39.5
O=[N+]([O-])CC(O)=NCCO: O=C(C[N+](=O)[O-])NCCO; -48.4; -51.1
[O-][N+](O)=CC(O)=NCCO: O=C(C[N+](=O)[O-])NCCO; -85.2; -86.2
O=[N+]([O-])OC=[N+]([O-])O: O=[N+]([O-])CO[N+](=O)[O-]; -59.6; -57.2